## Bond strengths, calculated (gas phase, 298.15 K, some bonds left out, machine-learned potential, ±0.5 kcal/mol)

### CN(C(F)F)C(C)(c1ccco1)[N+](=O)[O-]

bond,radicals formed,bond dissociation enthalpy (kcal/mol)
C-H,CN(C(F)F)C(C)(c1[c]cco1)[N+](=O)[O-] + [H],120.7
C-H,CN(C(F)F)C(C)(c1cc[c]o1)[N+](=O)[O-] + [H],120.5
C-H,CN(C(F)F)C(C)(c1c[c]co1)[N+](=O)[O-] + [H],120.5
C-F,CN([CH]F)C(C)(c1ccco1)[N+](=O)[O-] + [F],120.3
C-H,[CH2]C(c1ccco1)(N(C)C(F)F)[N+](=O)[O-] + [H],104.4
C-H,CN([C](F)F)C(C)(c1ccco1)[N+](=O)[O-] + [H],102.5
C-H,[CH2]N(C(F)F)C(C)(c1ccco1)[N+](=O)[O-] + [H],98.1
C-C,C[C](N(C)C(F)F)[N+](=O)[O-] + [c]1ccco1,97.6
C-N,C[N]C(C)(c1ccco1)[N+](=O)[O-] + F[CH]F,91.1
C-N,[CH3] + CC([N]C(F)F)(c1ccco1)[N+](=O)[O-],88.3
C-C,CN([C](c1ccco1)[N+](=O)[O-])C(F)F + [CH3],74.4
C-N,C[N]C(F)F + C[C](c1ccco1)[N+](=O)[O-],64.1

### NCc1ccc(S)c(C(F)(F)F)c1

bond,radicals formed,bond dissociation enthalpy (kcal/mol)
C-F,NCc1ccc(S)c([C](F)F)c1 + [F],120.3
C-H,NCc1[c]c(C(F)(F)F)c(S)cc1 + [H],113.4
C-H,NCc1c[c]c(S)c(C(F)(F)F)c1 + [H],113.3
C-H,NCc1[c]cc(S)c(C(F)(F)F)c1 + [H],112.9
C-C,NCc1c[c]c(S)cc1 + F[C](F)F,108.5
N-H,[NH]Cc1ccc(S)c(C(F)(F)F)c1 + [H],100.2
C-C,[CH2]N + FC(F)(F)c1c[c]ccc1S,96.8
C-S,NCc1cc[c]c(C(F)(F)F)c1 + [SH],87.0
S-H,NCc1ccc([S])c(C(F)(F)F)c1 + [H],81.7
C-H,N[CH]c1ccc(S)c(C(F)(F)F)c1 + [H],79.4
C-N,[NH2] + [CH2]c1ccc(S)c(C(F)(F)F)c1,72.7

### OCCC=CC=NCCO

bond,radicals formed,bond dissociation enthalpy (kcal/mol)
C-H,OCCC=[C]C=NCCO + [H],112.3
C-H,OCC[C]=CC=NCCO + [H],108.8
O-H,[O]CCN=CC=CCCO + [H],107.4
C-C,[CH]=CCCO + [CH]=NCCO,105.7
O-H,[O]CCC=CC=NCCO + [H],105.6
C-C,[CH2]CO + [CH]=CC=NCCO,103.1
C-H,OCCC=C[C]=NCCO + [H],98.4
C-O,[CH2]CN=CC=CCCO + [OH],96.4
C-O,[OH] + [CH2]CC=CC=NCCO,95.2
C-H,O[CH]CN=CC=CCCO + [H],95.0
C-H,O[CH]CC=CC=NCCO + [H],93.7
C-H,OC[CH]C=CC=NCCO + [H],83.6
C-H,OC[CH]N=CC=CCCO + [H],80.4
C-N,[N]=CC=CCCO + [CH2]CO,78.9
C-C,[CH2]N=CC=CCCO + [CH2]O,71.5
C-C,[CH2]O + [CH2]C=CC=NCCO,68.8

### C=CC(O)c1ccc(N)cc1

bond,radicals formed,bond dissociation enthalpy (kcal/mol)
C-H,C=CC(O)c1c[c]c(N)cc1 + [H],113.0
C-H,C=CC(O)c1[c]cc(N)cc1 + [H],112.9
C-H,[CH]=CC(O)c1ccc(N)cc1 + [H],111.6
C-H,C=[C]C(O)c1ccc(N)cc1 + [H],109.1
O-H,C=CC([O])c1ccc(N)cc1 + [H],105.7
C-N,C=CC(O)c1cc[c]cc1 + [NH2],104.4
N-H,C=CC(O)c1ccc([NH])cc1 + [H],90.4
C-C,[CH]=C + Nc1ccc([CH]O)cc1,85.5
C-C,C=C[CH]O + Nc1cc[c]cc1,84.4
C-H,C=C[C](O)c1ccc(N)cc1 + [H],76.6
C-O,C=C[CH]c1ccc(N)cc1 + [OH],72.6